Distorted molecules, computed positions (Å) and forces (eV/Å, ±0.009). Atoms in the order of the SMILES, hydrogens last

C=C(C)[C@@H]1C[C@H]1/C=C/Oc1ccccc1

Energy above the relaxed shape: 0.37 eV

31
positions, forces
C -0.32 -0.69 -4.96 0.03 -0.02 0.02
C 0.16 -1.24 -3.84 -0.02 0.01 -0.02
C 1.59 -1.67 -3.71 0.02 0.02 -0.04
C -0.66 -1.45 -2.62 0.01 0.01 0.04
C -1.93 -0.70 -2.36 0.00 0.00 0.04
C -0.69 -0.36 -1.57 0.07 0.07 0.06
C -0.60 -0.72 -0.14 -2.03 -2.53 -1.73
C 0.02 -0.09 0.77 3.56 5.86 0.33
O 0.22 -0.43 2.04 -0.17 -1.25 1.36
C 0.26 0.53 3.02 -0.08 0.13 -0.14
C -0.29 1.79 2.87 -0.02 -0.01 -0.07
C -0.21 2.70 3.92 0.01 -0.02 0.04
C 0.40 2.35 5.12 -0.02 0.01 -0.04
C 0.93 1.07 5.26 0.01 0.00 -0.02
C 0.87 0.16 4.22 0.01 -0.04 -0.06
H 0.31 -0.53 -5.82 0.00 0.00 0.00
H -1.36 -0.40 -5.04 -0.01 0.01 0.00
H 1.65 -2.74 -3.47 0.00 -0.02 0.00
H 2.14 -1.50 -4.63 -0.01 0.00 0.01
H 2.08 -1.13 -2.90 0.01 0.01 0.02
H -0.62 -2.45 -2.22 0.00 0.01 0.00
H -2.72 -1.22 -1.84 0.01 0.00 0.00
H -2.26 0.02 -3.09 0.01 0.01 0.00
H -0.19 0.56 -1.85 0.02 0.03 0.01
H -1.10 -1.62 0.19 -0.20 -0.22 -0.26
H 0.60 0.92 0.50 -1.20 -2.02 0.43
H -0.79 2.07 1.95 0.01 -0.02 0.01
H -0.64 3.69 3.80 0.00 0.00 0.00
H 0.45 3.06 5.93 0.00 0.01 0.02
H 1.40 0.78 6.19 0.00 -0.01 0.00
H 1.28 -0.83 4.31 0.00 -0.01 0.01

COC1=CCC[C@@H]1S

Energy above the relaxed shape: 0.16 eV

18
positions, forces
C -1.92 -1.48 1.18 0.01 -0.01 0.01
O -1.24 -0.24 1.25 0.01 0.01 0.00
C -0.38 0.00 0.25 0.00 0.02 0.01
C -0.06 -0.75 -0.82 0.01 0.00 0.01
C 1.04 -0.09 -1.60 -0.06 0.07 -0.05
C 1.05 1.35 -1.05 -1.39 1.32 -1.31
C 0.42 1.26 0.35 -0.08 0.05 -0.10
S 1.74 1.11 1.61 0.04 0.00 0.01
H -2.57 -1.54 2.04 0.00 0.00 0.01
H -2.50 -1.54 0.26 0.00 0.00 -0.01
H -1.20 -2.30 1.20 0.00 0.00 0.00
H -0.46 -1.72 -1.06 0.00 -0.01 0.00
H 2.00 -0.59 -1.42 0.01 0.02 0.01
H 0.87 -0.10 -2.68 0.00 -0.01 0.00
H 2.05 1.80 -1.03 -0.06 0.06 -0.06
H 0.35 2.04 -1.73 1.53 -1.49 1.49
H -0.19 2.12 0.59 0.01 -0.01 0.01
H 0.94 0.73 2.61 -0.01 0.00 -0.01